Calculated conformers (isolated molecules, atoms numbered as in the SMILES, hydrogens last, ±0.4 kJ/mol)

C#C[C@@H]1C[C@@H](C)CC[C@H]1OC(C)=O

conformer  shape                                                                                           energy above the lowest (kJ/mol)
1          C8-C9-O10-C11 -157°; C9-O10-C11-C12 179°; C2 on C3 axial; C6 on C5 equatorial; O10 on C9 axial  0.0
2          C8-C9-O10-C11 -82°; C9-O10-C11-C12 -179°                                                        24.2
3          C8-C9-O10-C11 -83°; C9-O10-C11-C12 180°                                                         24.5
4          C8-C9-O10-C11 -79°; C9-O10-C11-C12 180°                                                         26.6
5          C8-C9-O10-C11 -83°; C9-O10-C11-C12 -179°                                                        27.3

COC(=O)CC(=O)/C=C\c1ccncc1

conformer  shape                                                                                      energy above the lowest (kJ/mol)
1          C1-O2-C3-O4 -2°; O2-C3-C5-C6 -105°; C3-C5-C6-O7 29°; C5-C6-C8-C9 54°; C8-C9-C10-C11 -150°  0.0
2          C1-O2-C3-O4 1°; O2-C3-C5-C6 -164°; C3-C5-C6-O7 -124°; C5-C6-C8-C9 13°; C8-C9-C10-C11 65°   0.1
3          C1-O2-C3-O4 3°; O2-C3-C5-C6 71°; C3-C5-C6-O7 20°; C5-C6-C8-C9 56°; C8-C9-C10-C11 33°       1.2
4          C1-O2-C3-O4 -2°; O2-C3-C5-C6 170°; C3-C5-C6-O7 106°; C5-C6-C8-C9 149°; C8-C9-C10-C11 140°  3.3
5          C1-O2-C3-O4 1°; O2-C3-C5-C6 55°; C3-C5-C6-O7 -134°; C5-C6-C8-C9 48°; C8-C9-C10-C11 -133°   4.0

c1ccc(COCN2COCC[C@@H]3CCCc4[nH]nnc4[C@@H]32)cc1

conformer  shape                                                                   energy above the lowest (kJ/mol)
1          C3-C4-C5-O6 -144°; C4-C5-O6-C7 168°; C5-O6-C7-N8 -76°; O6-C7-N8-C9 94°  0.0
2          C3-C4-C5-O6 20°; C4-C5-O6-C7 65°; C5-O6-C7-N8 56°; O6-C7-N8-C9 75°      4.9
3          C3-C4-C5-O6 161°; C4-C5-O6-C7 -72°; C5-O6-C7-N8 -65°; O6-C7-N8-C9 -72°  11.1
4          C3-C4-C5-O6 -141°; C4-C5-O6-C7 64°; C5-O6-C7-N8 167°; O6-C7-N8-C9 -72°  15.7
5          C3-C4-C5-O6 -138°; C4-C5-O6-C7 80°; C5-O6-C7-N8 75°; O6-C7-N8-C9 64°    20.8

NNC1(C(N)=O)CCCCC1

conformer  shape                                                                                                         energy above the lowest (kJ/mol)
1          H12-N1-N2-C3 156°; N1-N2-C3-C4 57°; N2-C3-C4-N5 -148°; C3-C4-N5-H15 16°; N2 on C3 axial; C4 on C3 equatorial  0.0
2          H12-N1-N2-C3 39°; N1-N2-C3-C4 76°; N2-C3-C4-N5 22°; C3-C4-N5-H15 7°; N2 on C3 axial; C4 on C3 equatorial      0.0
3          H12-N1-N2-C3 164°; N1-N2-C3-C4 -75°; N2-C3-C4-N5 25°; C3-C4-N5-H15 172°; N2 on C3 axial; C4 on C3 equatorial  7.5
4          H12-N1-N2-C3 41°; N1-N2-C3-C4 -57°; N2-C3-C4-N5 150°; C3-C4-N5-H15 -6°; N2 on C3 axial; C4 on C3 equatorial   9.1
5          H12-N1-N2-C3 33°; N1-N2-C3-C4 175°; N2-C3-C4-N5 -37°; C3-C4-N5-H15 15°; N2 on C3 equatorial; C4 on C3 axial   10.4

CC(=O)NCC(=N)OCCCl

conformer  shape                                                                                        energy above the lowest (kJ/mol)
1          C1-C2-N4-C5 -169°; C2-N4-C5-C6 78°; N4-C5-C6-N7 -105°; C5-C6-O8-C9 -166°; C6-O8-C9-C10 72°   0.0
2          C1-C2-N4-C5 -172°; C2-N4-C5-C6 79°; N4-C5-C6-N7 -104°; C5-C6-O8-C9 -166°; C6-O8-C9-C10 72°   0.3
3          C1-C2-N4-C5 179°; C2-N4-C5-C6 -80°; N4-C5-C6-N7 78°; C5-C6-O8-C9 178°; C6-O8-C9-C10 78°      4.5
4          C1-C2-N4-C5 -180°; C2-N4-C5-C6 81°; N4-C5-C6-N7 -74°; C5-C6-O8-C9 179°; C6-O8-C9-C10 180°    6.4
5          C1-C2-N4-C5 172°; C2-N4-C5-C6 -86°; N4-C5-C6-N7 131°; C5-C6-O8-C9 -177°; C6-O8-C9-C10 -178°  7.1

CC(=O)OC[C@@H](C=O)c1ccc(Cl)cc1

conformer  shape                                                                                      energy above the lowest (kJ/mol)
1          C1-C2-O4-C5 179°; C2-O4-C5-C6 -71°; O4-C5-C6-C7 -170°; C5-C6-C7-O8 5°; C5-C6-C9-C10 108°   0.0
2          C1-C2-O4-C5 179°; C2-O4-C5-C6 79°; O4-C5-C6-C7 68°; C5-C6-C7-O8 18°; C5-C6-C9-C10 -76°     1.5
3          C1-C2-O4-C5 178°; C2-O4-C5-C6 -173°; O4-C5-C6-C7 68°; C5-C6-C7-O8 18°; C5-C6-C9-C10 113°   3.8
4          C1-C2-O4-C5 177°; C2-O4-C5-C6 -90°; O4-C5-C6-C7 58°; C5-C6-C7-O8 -104°; C5-C6-C9-C10 -61°  3.8
5          C1-C2-O4-C5 -180°; C2-O4-C5-C6 173°; O4-C5-C6-C7 174°; C5-C6-C7-O8 5°; C5-C6-C9-C10 -69°   4.5